**Vibrations (calculated, isolated molecules, harmonic)**

COc1n[nH]nc1/C=N/O, C4H6N4O2

Vibrational wavenumbers, cm⁻¹: 91, 98, 107, 164, 193, 249, 328, 366, 402, 415, 416, 457, 565, 697, 721, 757, 852, 956, 978, 995, 1060, 1186, 1189, 1222, 1227, 1266, 1304, 1371, 1426, 1466, 1493, 1498, 1510, 1569, 1601, 1689, 3051, 3127, 3144, 3176, 3695, 3844
Zero-point energy: 74.2 kcal/mol
Entropy at 298.15 K (vibrations below 60 cm^-1 counted as 60): 400.2 J/(mol K)
Rotational constants (GHz): 2.067, 1.000, 0.677

COc1n[nH]nc1/C=N\O, C4H6N4O2

Vibrational wavenumbers, cm⁻¹: 59, 106, 144, 180, 208, 254, 305, 355, 412, 536, 551, 590, 615, 690, 743, 761, 883, 895, 974, 992, 1057, 1184, 1187, 1196, 1223, 1284, 1348, 1398, 1464, 1466, 1498, 1511, 1523, 1559, 1599, 1652, 3055, 3133, 3183, 3205, 3584, 3693
Zero-point energy: 74.7 kcal/mol
Entropy at 298.15 K (vibrations below 60 cm^-1 counted as 60): 394.0 J/(mol K)
Rotational constants (GHz): 2.827, 0.913, 0.693

CO/C(CCCO)=N/C[S@@](C)=O, C7H15NO3S

Vibrational wavenumbers, cm⁻¹: 44, 65, 88, 100, 116, 136, 184, 195, 201, 218, 228, 266, 298, 311, 333, 376, 420, 462, 482, 531, 609, 690, 702, 706, 772, 833, 875, 927, 955, 977, 984, 1046, 1085, 1095, 1098, 1109, 1131, 1183, 1185, 1223, 1230, 1236, 1274, 1307, 1331, 1336, 1361, 1388, 1433, 1441, 1454, 1471, 1476, 1479, 1492, 1494, 1502, 1507, 1513, 1717, 3013, 3023, 3043, 3056, 3059, 3065, 3079, 3084, 3110, 3126, 3139, 3148, 3160, 3173, 3779
Zero-point energy: 142.6 kcal/mol
Entropy at 298.15 K (vibrations below 60 cm^-1 counted as 60): 495.7 J/(mol K)
Rotational constants (GHz): 0.913, 0.631, 0.463

CO/C(CCCO)=N\C[S@@](C)=O, C7H15NO3S

Vibrational wavenumbers, cm⁻¹: 35, 70, 89, 108, 132, 137, 193, 199, 212, 231, 261, 276, 303, 321, 347, 354, 433, 485, 558, 591, 632, 692, 712, 731, 777, 853, 905, 910, 938, 960, 994, 1024, 1065, 1089, 1115, 1128, 1129, 1178, 1182, 1211, 1223, 1239, 1275, 1296, 1308, 1329, 1378, 1395, 1407, 1447, 1455, 1468, 1473, 1479, 1486, 1488, 1513, 1516, 1528, 1708, 3015, 3043, 3047, 3048, 3049, 3063, 3070, 3104, 3106, 3128, 3138, 3153, 3165, 3170, 3588
Zero-point energy: 142.8 kcal/mol
Entropy at 298.15 K (vibrations below 60 cm^-1 counted as 60): 487.1 J/(mol K)
Rotational constants (GHz): 1.129, 0.601, 0.526

C#CC[C@@H](N)CO, C5H9NO

Vibrational wavenumbers, cm⁻¹: 78, 125, 163, 257, 300, 339, 352, 387, 516, 540, 642, 657, 664, 857, 874, 926, 963, 997, 1038, 1095, 1152, 1177, 1238, 1291, 1307, 1367, 1385, 1427, 1447, 1477, 1518, 1660, 2173, 2990, 3004, 3059, 3093, 3108, 3462, 3500, 3583, 3752
Zero-point energy: 85.7 kcal/mol
Entropy at 298.15 K (vibrations below 60 cm^-1 counted as 60): 363.0 J/(mol K)
Rotational constants (GHz): 6.034, 1.461, 1.338

Nc1ccc(CCS)cc1, C8H11NS

Vibrational wavenumbers, cm⁻¹: 41, 61, 126, 184, 257, 271, 284, 331, 405, 411, 418, 481, 547, 635, 652, 676, 727, 731, 796, 830, 837, 855, 942, 957, 971, 999, 1034, 1038, 1093, 1142, 1168, 1199, 1233, 1244, 1304, 1316, 1344, 1357, 1371, 1471, 1474, 1485, 1560, 1633, 1658, 1675, 2699, 3030, 3059, 3090, 3115, 3160, 3169, 3179, 3186, 3565, 3667
Zero-point energy: 108.9 kcal/mol
Entropy at 298.15 K (vibrations below 60 cm^-1 counted as 60): 414.4 J/(mol K)
Rotational constants (GHz): 2.461, 0.594, 0.553